Calculated bonds broken and formed (gas phase, 298.15 K, bond dissociation enthalpies in kJ/mol, from a machine-learned potential, ±1.8 kJ/mol)

CC(C)=C=O + OO -> CC(O)=C=O + CO: ΔH -164.3 kJ/mol
  broken: C-C in CC(C)=C=O 373.4, O-O in OO 209.5
  formed: C-O in CC(O)=C=O 363.1, C-O in CO 384.1